Calculated conformers (isolated molecules, atoms numbered as in the SMILES, hydrogens last, ±0.1 kcal/mol)

C#C/C(O)=C\C(=O)Cc1ccc(C#N)cc1:

{"conformer": "1", "shape": "C2-C3-O4-H18 0°; C3-C5-C6-O7 2°; C5-C6-C8-C9 -71°; C6-C8-C9-C10 -63°", "delta_e_kcal_per_mol": 0.00}
{"conformer": "2", "shape": "C2-C3-O4-H18 -1°; C3-C5-C6-O7 -1°; C5-C6-C8-C9 -72°; C6-C8-C9-C10 -64°", "delta_e_kcal_per_mol": 0.00}
{"conformer": "3", "shape": "C2-C3-O4-H18 0°; C3-C5-C6-O7 3°; C5-C6-C8-C9 -69°; C6-C8-C9-C10 -59°", "delta_e_kcal_per_mol": 0.04}
{"conformer": "4", "shape": "C2-C3-O4-H18 0°; C3-C5-C6-O7 3°; C5-C6-C8-C9 173°; C6-C8-C9-C10 71°", "delta_e_kcal_per_mol": 0.50}
{"conformer": "5", "shape": "C2-C3-O4-H18 0°; C3-C5-C6-O7 180°; C5-C6-C8-C9 -180°; C6-C8-C9-C10 -89°", "delta_e_kcal_per_mol": 1.01}

C=C[C@H]1C[N@]1F:

{"conformer": "1", "shape": "C1-C2-C3-C4 -75°", "delta_e_kcal_per_mol": 0.00}
{"conformer": "2", "shape": "C1-C2-C3-C4 29°", "delta_e_kcal_per_mol": 0.09}

NC[C@H]1[C@H](F)[C@@]1(F)NC[C@@H](C=O)[C@@H]1CC[C@@H]2[C@H]1CC[C@@H]2F:

{"conformer": "1", "shape": "H22-N1-C2-C3 65°; N1-C2-C3-C4 74°; C4-C6-N8-C9 154°; C6-N8-C9-C10 -169°; N8-C9-C10-C11 -65°; hydrogen bond N8-H···O12 2.20 Å", "delta_e_kcal_per_mol": 0.00}
{"conformer": "2", "shape": "H22-N1-C2-C3 68°; N1-C2-C3-C4 -169°; C4-C6-N8-C9 160°; C6-N8-C9-C10 -170°; N8-C9-C10-C11 54°", "delta_e_kcal_per_mol": 0.01}
{"conformer": "3", "shape": "H22-N1-C2-C3 71°; N1-C2-C3-C4 -153°; C4-C6-N8-C9 -81°; C6-N8-C9-C10 174°; N8-C9-C10-C11 -70°", "delta_e_kcal_per_mol": 0.36}
{"conformer": "4", "shape": "H22-N1-C2-C3 -59°; N1-C2-C3-C4 81°; C4-C6-N8-C9 -88°; C6-N8-C9-C10 73°; N8-C9-C10-C11 53°", "delta_e_kcal_per_mol": 0.78}

ONc1nsc(C#Cc2ccnc3ccccc23)n1:

{"conformer": "1", "shape": "H20-O1-N2-C3 106°; O1-N2-C3-N4 -32°", "delta_e_kcal_per_mol": 0.00}
{"conformer": "2", "shape": "H20-O1-N2-C3 -106°; O1-N2-C3-N4 32°", "delta_e_kcal_per_mol": 0.17}
{"conformer": "3", "shape": "H20-O1-N2-C3 -107°; O1-N2-C3-N4 -138°", "delta_e_kcal_per_mol": 0.36}

C1C[C@H]2CCSC[C@H]2CO1:

{"conformer": "1", "shape": "C4 on C3 axial; C7 on C8 equatorial; C2 on C3 equatorial; C9 on C8 axial", "delta_e_kcal_per_mol": 0.00}
{"conformer": "2", "shape": "differs in other angles", "delta_e_kcal_per_mol": 4.52}
{"conformer": "3", "shape": "differs in other angles", "delta_e_kcal_per_mol": 5.36}
{"conformer": "4", "shape": "differs in other angles", "delta_e_kcal_per_mol": 6.56}
{"conformer": "5", "shape": "differs in other angles", "delta_e_kcal_per_mol": 7.70}

O=C(N[C@H]1CCC[C@H]2CSCC[C@H]2C1)c1ccc2ccncc2c1:

{"conformer": "1", "shape": "O1-C2-N3-C4 -4°; C2-N3-C4-C5 162°; O1-C2-C15-C16 17°; C7 on C8 axial; C14 on C13 equatorial", "delta_e_kcal_per_mol": 0.00}
{"conformer": "2", "shape": "O1-C2-N3-C4 2°; C2-N3-C4-C5 81°; O1-C2-C15-C16 -156°; C7 on C8 axial; C14 on C13 equatorial", "delta_e_kcal_per_mol": 0.82}
{"conformer": "3", "shape": "O1-C2-N3-C4 1°; C2-N3-C4-C5 154°; O1-C2-C15-C16 -25°", "delta_e_kcal_per_mol": 2.10}
{"conformer": "4", "shape": "O1-C2-N3-C4 0°; C2-N3-C4-C5 85°; O1-C2-C15-C16 -157°", "delta_e_kcal_per_mol": 3.33}
{"conformer": "5", "shape": "O1-C2-N3-C4 0°; C2-N3-C4-C5 -68°; O1-C2-C15-C16 -26°", "delta_e_kcal_per_mol": 4.07}